## Calculated bonds broken and formed (gas phase, 298.15 K, bond dissociation enthalpies in kJ/mol, ±1.9 kJ/mol)

O=CCC(O)F + hydrogen peroxide (OO) -> O=CCO + OC(O)F: ΔH -246.6 kJ/mol
  broken: C-C in O=CCC(O)F 356.8, O-O in hydrogen peroxide (OO) 209.5
  formed: C-O in O=CCO 369.5, C-O in OC(O)F 443.4